Computed tautomeric equilibria (isolated molecules, 298.15 K, machine-learned potential, ±0.7 kcal/mol)

tautomer A,tautomer B,ΔH (A to B) (kcal/mol),ΔG (A to B) (kcal/mol)
O=C(N=C(O)OC(O)F)c1nnon1,O=C(NC(=O)c1nnon1)OC(O)F,-8.6,-9.1
O=C(N=C(O)c1nnon1)OC(O)F,O=C(NC(=O)c1nnon1)OC(O)F,-7.3,-7.8
OC(=NC(F)F)c1cocn1,O=C(NC(F)F)c1cocn1,-13.2,-13.5
ONC(N=C(O)Oc1nnon1)c1nnon1,O=C(NC(NO)c1nnon1)Oc1nnon1,-17.2,-18.0
ON=CC1(N=C(O)OB(O)c2ccon2)CCCCCC1,O=C(NC1(C=NO)CCCCCC1)OB(O)c1ccon1,-18.3,-18.4
O=NCC1(N=C(O)OB(O)c2ccon2)CCCCCC1,O=C(NC1(C=NO)CCCCCC1)OB(O)c1ccon1,-39.2,-39.1
O=NCC1(NC(=O)OB(O)c2ccon2)CCCCCC1,O=C(NC1(C=NO)CCCCCC1)OB(O)c1ccon1,-15.3,-15.5